Molecules relaxed and distorted, computed positions (Å). Atoms in the order of the SMILES, hydrogens last

**CC(=O)OCC(=O)C[C@H](O)C1CCC1**

Relaxed:
{"atoms": ["C", "C", "O", "O", "C", "C", "O", "C", "C", "O", "C", "C", "C", "C", "H", "H", "H", "H", "H", "H", "H", "H", "H", "H", "H", "H", "H", "H", "H", "H"],
 "positions": [[3.251, -4.162, 1.559], [2.155, -3.483, 0.801], [2.168, -3.199, -0.367], [1.102, -3.215, 1.608], [0.076, -2.477, 0.973], [0.495, -1.044, 0.696], [1.499, -0.579, 1.186], [-0.434, -0.259, -0.193], [-0.021, 1.198, -0.35], [0.027, 1.839, 0.915], [-1.004, 1.943, -1.223], [-0.842, 3.47, -1.392], [-2.381, 3.589, -1.364], [-2.433, 2.201, -0.687], [2.861, -5.038, 2.072], [4.043, -4.443, 0.874], [3.634, -3.477, 2.313], [-0.764, -2.466, 1.666], [-0.232, -2.955, 0.044], [-0.459, -0.759, -1.166], [-1.446, -0.317, 0.218], [0.97, 1.232, -0.817], [0.754, 1.43, 1.393], [-1.048, 1.457, -2.2], [-0.315, 3.829, -2.272], [-0.397, 3.898, -0.497], [-2.8, 3.554, -2.369], [-2.816, 4.428, -0.827], [-2.416, 2.291, 0.397], [-3.223, 1.515, -0.987]]}

1.214 eV higher:
{"atoms": ["C", "C", "O", "O", "C", "C", "O", "C", "C", "O", "C", "C", "C", "C", "H", "H", "H", "H", "H", "H", "H", "H", "H", "H", "H", "H", "H", "H", "H", "H"],
 "positions": [[3.281, -4.143, 1.62], [2.185, -3.451, 0.809], [2.172, -3.136, -0.329], [1.081, -3.245, 1.648], [0.072, -2.483, 1.038], [0.46, -1.021, 0.735], [1.481, -0.565, 1.17], [-0.456, -0.237, -0.199], [-0.057, 1.275, -0.273], [0.023, 1.851, 0.903], [-1.021, 1.945, -1.212], [-0.802, 3.462, -1.34], [-2.34, 3.612, -1.335], [-2.449, 2.18, -0.696], [2.844, -5.034, 2.078], [4.016, -4.492, 0.89], [3.627, -3.481, 2.288], [-0.764, -2.507, 1.702], [-0.177, -2.936, -0.003], [-0.399, -0.757, -1.17], [-1.455, -0.241, 0.143], [0.998, 1.236, -0.775], [0.773, 1.48, 1.351], [-1.034, 1.419, -2.2], [-0.26, 3.843, -2.316], [-0.421, 3.89, -0.473], [-2.862, 3.52, -2.405], [-2.782, 4.439, -0.813], [-2.445, 2.283, 0.419], [-3.249, 1.532, -1.057]]}

**O=C1NC(=O)[C@H](c2ccco2)[C@H]1B(O)O**

4.948 eV higher:
{"atoms": ["O", "C", "N", "C", "O", "C", "C", "C", "C", "C", "O", "C", "B", "O", "O", "H", "H", "H", "H", "H", "H", "H", "H"],
 "positions": [[-1.464, 2.877, 1.034], [-1.268, 1.716, 0.868], [-1.914, 0.754, 1.53], [-1.545, -0.549, 1.14], [-1.797, -1.532, 1.709], [-0.611, -0.488, -0.134], [0.66, -1.179, 0.102], [1.286, -2.28, -0.54], [2.42, -2.519, 0.21], [2.468, -1.503, 1.213], [1.513, -0.772, 1.23], [-0.268, 1.037, -0.166], [-0.68, 1.773, -1.597], [-0.563, 1.014, -2.704], [-0.896, 3.103, -1.744], [-2.468, 0.705, 2.473], [-1.066, -0.845, -0.946], [0.875, -2.828, -1.377], [3.294, -3.234, 0.007], [3.405, -1.375, 1.91], [0.484, 1.291, 0.063], [-0.61, 1.323, -3.551], [-1.142, 3.528, -0.727]]}

Relaxed:
{"atoms": ["O", "C", "N", "C", "O", "C", "C", "C", "C", "C", "O", "C", "B", "O", "O", "H", "H", "H", "H", "H", "H", "H", "H"],
 "positions": [[-1.482, 2.887, 1.069], [-1.276, 1.707, 0.881], [-1.853, 0.682, 1.595], [-1.496, -0.589, 1.165], [-1.879, -1.615, 1.656], [-0.566, -0.419, -0.042], [0.687, -1.188, 0.134], [1.242, -2.234, -0.523], [2.468, -2.531, 0.158], [2.558, -1.642, 1.174], [1.48, -0.809, 1.178], [-0.381, 1.104, -0.171], [-0.637, 1.766, -1.592], [-0.485, 0.983, -2.692], [-0.98, 3.068, -1.709], [-2.482, 0.839, 2.366], [-1.086, -0.83, -0.908], [0.829, -2.73, -1.382], [3.18, -3.301, -0.079], [3.284, -1.471, 1.946], [0.638, 1.381, 0.119], [-0.639, 1.474, -3.503], [-1.123, 3.471, -0.841]]}

**C=C[C@H](OC/C=C\S)c1ccco1**

1.305 eV higher:
{"atoms": ["C", "C", "C", "O", "C", "C", "C", "S", "C", "C", "C", "C", "O", "H", "H", "H", "H", "H", "H", "H", "H", "H", "H", "H", "H"],
 "positions": [[2.455, 1.252, 1.451], [2.011, 0.133, 1.184], [1.181, -0.531, 0.237], [0.89, 0.537, -0.648], [0.196, 0.118, -1.819], [-0.117, 1.319, -2.648], [-1.048, 2.219, -2.313], [-2.049, 2.22, -0.878], [-0.06, -1.13, 0.821], [-0.891, -0.736, 1.821], [-1.956, -1.691, 1.86], [-1.686, -2.593, 0.886], [-0.535, -2.27, 0.239], [2.136, 1.999, 0.741], [3.095, 1.554, 2.266], [2.394, -0.764, 2.044], [1.7, -1.329, -0.312], [0.812, -0.594, -2.376], [-0.733, -0.392, -1.537], [0.443, 1.478, -3.56], [-1.248, 3.064, -2.958], [-1.322, 1.352, -0.164], [-0.75, 0.123, 2.454], [-2.801, -1.706, 2.525], [-2.181, -3.483, 0.544]]}

Relaxed:
{"atoms": ["C", "C", "C", "O", "C", "C", "C", "S", "C", "C", "C", "C", "O", "H", "H", "H", "H", "H", "H", "H", "H", "H", "H", "H", "H"],
 "positions": [[2.455, 1.252, 1.451], [2.075, -0.017, 1.327], [1.181, -0.531, 0.237], [0.89, 0.537, -0.648], [0.196, 0.118, -1.819], [-0.117, 1.319, -2.648], [-1.048, 2.219, -2.313], [-2.049, 2.22, -0.878], [-0.06, -1.13, 0.821], [-0.891, -0.736, 1.821], [-1.956, -1.691, 1.86], [-1.686, -2.593, 0.886], [-0.535, -2.27, 0.239], [2.136, 1.999, 0.741], [3.095, 1.554, 2.266], [2.394, -0.764, 2.044], [1.7, -1.329, -0.312], [0.812, -0.594, -2.376], [-0.733, -0.392, -1.537], [0.443, 1.478, -3.56], [-1.248, 3.064, -2.958], [-1.322, 1.352, -0.164], [-0.75, 0.123, 2.454], [-2.801, -1.706, 2.525], [-2.181, -3.483, 0.544]]}

**C=C[C@@H](C[C@@H](C=C)C(F)(F)F)c1ccccc1**

0.552 eV higher:
{"atoms": ["C", "C", "C", "C", "C", "C", "C", "C", "F", "F", "F", "C", "C", "C", "C", "C", "C", "H", "H", "H", "H", "H", "H", "H", "H", "H", "H", "H", "H", "H", "H", "H"],
 "positions": [[2.483, -2.446, -0.386], [1.755, -1.888, 0.575], [0.949, -0.618, 0.43], [1.19, 0.106, -0.842], [0.426, 1.436, -0.937], [0.952, 2.395, 0.013], [0.182, 3.014, 0.985], [0.513, 2.012, -2.345], [-0.16, 3.164, -2.483], [1.789, 2.286, -2.669], [0.036, 1.155, -3.259], [-0.487, -0.915, 0.677], [-1.137, -0.326, 1.8], [-2.496, -0.576, 2.024], [-3.203, -1.399, 1.148], [-2.559, -1.959, 0.05], [-1.24, -1.685, -0.187], [2.638, -1.992, -1.312], [3.049, -3.339, -0.218], [1.646, -2.441, 1.488], [1.311, 0.035, 1.256], [2.254, 0.318, -1.009], [0.857, -0.509, -1.717], [-0.638, 1.266, -0.826], [1.971, 2.686, 0.004], [0.598, 3.729, 1.703], [-0.874, 2.804, 1.031], [-0.602, 0.284, 2.457], [-3.011, -0.094, 2.931], [-4.244, -1.557, 1.327], [-3.175, -2.6, -0.674], [-0.735, -2.157, -1.033]]}

Relaxed:
{"atoms": ["C", "C", "C", "C", "C", "C", "C", "C", "F", "F", "F", "C", "C", "C", "C", "C", "C", "H", "H", "H", "H", "H", "H", "H", "H", "H", "H", "H", "H", "H", "H", "H"],
 "positions": [[2.517, -2.443, -0.402], [1.747, -1.91, 0.546], [0.967, -0.625, 0.45], [1.186, 0.103, -0.877], [0.426, 1.432, -0.948], [0.939, 2.428, 0.051], [0.178, 2.999, 0.981], [0.519, 2.003, -2.348], [-0.172, 3.139, -2.469], [1.786, 2.271, -2.698], [0.033, 1.151, -3.261], [-0.503, -0.895, 0.703], [-1.155, -0.33, 1.796], [-2.509, -0.568, 2.02], [-3.227, -1.373, 1.145], [-2.584, -1.946, 0.052], [-1.232, -1.712, -0.164], [2.663, -1.97, -1.362], [3.029, -3.379, -0.232], [1.636, -2.437, 1.487], [1.312, 0.028, 1.258], [2.252, 0.295, -1.01], [0.866, -0.537, -1.7], [-0.637, 1.256, -0.774], [1.995, 2.665, -0.009], [0.592, 3.706, 1.686], [-0.878, 2.775, 1.059], [-0.599, 0.303, 2.475], [-2.999, -0.124, 2.875], [-4.279, -1.558, 1.314], [-3.136, -2.578, -0.63], [-0.736, -2.173, -1.009]]}

**COC(=O)CC(=O)OC(F)(F)F**

Relaxed:
{"atoms": ["C", "O", "C", "O", "C", "C", "O", "O", "C", "F", "F", "F", "H", "H", "H", "H", "H"],
 "positions": [[-2.007, -0.817, -2.527], [-1.246, 0.247, -1.935], [-0.836, 0.002, -0.688], [-1.057, -1.011, -0.081], [-0.073, 1.189, -0.143], [0.501, 0.874, 1.207], [0.107, 1.267, 2.257], [1.594, 0.044, 1.049], [2.233, -0.401, 2.178], [3.2, -1.202, 1.77], [2.772, 0.597, 2.86], [1.427, -1.076, 2.975], [-2.878, -1.039, -1.916], [-1.393, -1.709, -2.615], [-2.302, -0.453, -3.504], [0.716, 1.458, -0.842], [-0.756, 2.029, -0.043]]}

3.614 eV higher:
{"atoms": ["C", "O", "C", "O", "C", "C", "O", "O", "C", "F", "F", "F", "H", "H", "H", "H", "H"],
 "positions": [[-1.909, -0.831, -2.552], [-1.206, 0.218, -1.879], [-0.783, -0.023, -0.645], [-1.067, -0.967, 0.012], [-0.03, 1.198, -0.104], [0.363, 0.881, 1.334], [0.036, 1.121, 2.311], [1.725, -0.01, 1.06], [2.344, -0.405, 2.17], [3.115, -1.188, 1.862], [2.799, 0.632, 2.826], [1.427, -1.2, 2.995], [-2.816, -0.969, -1.894], [-1.536, -1.735, -2.589], [-2.195, -0.479, -3.433], [0.706, 1.402, -0.859], [-0.732, 2.163, 0.011]]}

**NC[C@H]1COO1**

0.199 eV higher:
{"atoms": ["N", "C", "C", "C", "O", "O", "H", "H", "H", "H", "H", "H", "H"],
 "positions": [[0.412, -0.388, -1.555], [0.958, -0.572, -0.193], [0.034, -0.084, 0.845], [-0.79, 1.16, 0.592], [-2.022, 0.451, 0.575], [-1.265, -0.843, 0.755], [1.004, -0.743, -2.217], [-0.443, -0.937, -1.62], [1.239, -1.608, -0.01], [1.893, 0.031, -0.119], [0.416, -0.205, 1.843], [-0.581, 1.671, -0.368], [-0.801, 1.91, 1.4]]}

Relaxed:
{"atoms": ["N", "C", "C", "C", "O", "O", "H", "H", "H", "H", "H", "H", "H"],
 "positions": [[0.391, -0.377, -1.535], [0.96, -0.554, -0.208], [-0.012, -0.088, 0.845], [-0.781, 1.194, 0.601], [-2.016, 0.438, 0.567], [-1.258, -0.831, 0.767], [1.026, -0.715, -2.243], [-0.461, -0.921, -1.606], [1.23, -1.589, 0.031], [1.869, 0.045, -0.124], [0.423, -0.183, 1.84], [-0.585, 1.669, -0.357], [-0.786, 1.912, 1.418]]}